Bonds broken and formed, computed (isolated molecules, 298.15 K, bond dissociation enthalpies in kcal/mol, ±0.6 kcal/mol)

C=C(CO)C1CC1 + hydrogen chloride (Cl) → chlorocyclopropane (ClC1CC1) + allyl alcohol (C=CCO)
Broken: C-C in C=C(CO)C1CC1 108.9, Cl-H in hydrogen chloride (Cl) 103.0
Formed: C-Cl in chlorocyclopropane (ClC1CC1) 91.7, C-H in allyl alcohol (C=CCO) 108.9
ΔH = 211.9 - 200.6 = 11.3 kcal/mol

CC(=O)Nc1cc2ccc([N+](=O)[O-])cc2o1 + hydrogen chloride (Cl) → O=C(CCl)Nc1cc2ccc([N+](=O)[O-])cc2o1 + hydrogen ([H][H])
Broken: C-H in CC(=O)Nc1cc2ccc([N+](=O)[O-])cc2o1 97.7, Cl-H in hydrogen chloride (Cl) 103.0
Formed: C-Cl in O=C(CCl)Nc1cc2ccc([N+](=O)[O-])cc2o1 78.5, H-H in hydrogen ([H][H]) 104.1
ΔH = 200.7 - 182.6 = 18.1 kcal/mol